Reaction energies, computed (gas phase, 298.15 K, ±3 kJ/mol)

| reaction | reaction enthalpy (kJ/mol) | Gibbs energy of reaction (kJ/mol) | log10 K |
| --- | --- | --- | --- |
| FC(F)(F)OC1=NCCO1 + hydrogen ([H][H]) = FC(F)(F)OC1NCCO1 | -80.5 | -42.6 | 7.5 |
| FC(F)(F)OC1=NCCO1 + chlorine (ClCl) = FC(F)(F)OC1=NCC(Cl)O1 + hydrogen chloride (Cl) | -127.6 | -122.7 | 21.5 |
| FC(F)(F)OC1=NCCO1 + chlorine (ClCl) = FC(F)(F)OC1=NC(Cl)CO1 + hydrogen chloride (Cl) | -126.1 | -121.7 | 21.3 |